Geometry and vibrations (calculated, isolated molecules, Å, at the energy minimum)

**O=C/C=C/[C@@H](O)F, C4H5FO2**

Harmonic vibrations (cm^-1): 72, 144, 145, 217, 330, 340, 412, 538, 583, 671, 841, 989, 1010, 1019, 1028, 1129, 1205, 1218, 1289, 1317, 1377, 1420, 1482, 1706, 1757, 2930, 3044, 3173, 3214, 3849
Zero-point energy: 2.384 eV
Entropy at 298.15 K (vibrations below 60 cm^-1 counted as 60): 355.3 J/(mol K)
Rotational constants (GHz): 7.927, 1.141, 1.032

12
O=C/C=C/[C@@H](O)F
O 0.9287 2.9921 1.1840
C 0.3708 2.2732 0.3871
C 0.3683 0.8050 0.4726
C -0.2540 0.0863 -0.4633
C -0.3084 -1.4051 -0.4785
O 0.1161 -1.9065 0.7281
F -1.6235 -1.7843 -0.7148
H -0.1811 2.6966 -0.4713
H 0.8790 0.3441 1.3058
H -0.7585 0.5739 -1.2893
H 0.2633 -1.8160 -1.3145
H 0.1993 -2.8594 0.6542

**O=[N+]([O-])COCOCS, C3H7NO4S**

Harmonic vibrations (cm^-1): 38, 67, 71, 110, 158, 222, 289, 317, 406, 476, 491, 567, 626, 713, 723, 815, 908, 941, 977, 1057, 1093, 1115, 1188, 1213, 1298, 1317, 1346, 1353, 1380, 1412, 1439, 1487, 1494, 1526, 1634, 2708, 3062, 3083, 3094, 3132, 3160, 3173
Zero-point energy: 3.204 eV
Entropy at 298.15 K (vibrations below 60 cm^-1 counted as 60): 414.7 J/(mol K)
Rotational constants (GHz): 2.941, 0.718, 0.643

16
O=[N+]([O-])COCOCS
O 0.5593 2.0555 0.6369
N -0.1468 1.5803 1.5028
O 0.0109 1.6955 2.7068
C -1.4018 0.8184 1.0954
O -1.3793 0.3996 -0.2080
C -0.8134 -0.8902 -0.3810
O 0.5287 -0.9381 -0.0313
C 1.3931 -0.3403 -0.9834
S 1.5796 -1.2967 -2.5062
H -2.2010 1.5415 1.2315
H -1.4725 0.0104 1.8214
H -1.3217 -1.6029 0.2678
H -0.9684 -1.1318 -1.4309
H 2.3514 -0.2321 -0.4896
H 1.0273 0.6407 -1.2797
H 2.2545 -2.3097 -1.9526

**CC(=O)CNC(=O)[C@@H](N)C1CCC1, C9H16N2O2**

Harmonic vibrations (cm^-1): 12, 21, 52, 60, 73, 103, 129, 144, 180, 241, 246, 270, 304, 350, 391, 423, 463, 534, 602, 620, 650, 676, 743, 786, 813, 836, 863, 896, 912, 939, 947, 966, 980, 1011, 1057, 1084, 1092, 1106, 1140, 1174, 1204, 1208, 1222, 1246, 1257, 1258, 1264, 1274, 1287, 1293, 1326, 1352, 1388, 1404, 1410, 1473, 1482, 1486, 1491, 1493, 1517, 1550, 1661, 1729, 1782, 3011, 3019, 3045, 3048, 3052, 3060, 3069, 3076, 3109, 3119, 3126, 3140, 3168, 3505, 3582, 3590
Zero-point energy: 6.798 eV
Entropy at 298.15 K (vibrations below 60 cm^-1 counted as 60): 509.9 J/(mol K)
Rotational constants (GHz): 1.847, 0.342, 0.317

29
CC(=O)CNC(=O)[C@@H](N)C1CCC1
C -1.5084 1.7990 4.4706
C -0.9618 0.8128 3.4759
O -0.7923 -0.3565 3.7403
C -0.6352 1.3646 2.1069
N -0.0880 0.3433 1.2666
C 0.5939 0.6573 0.1470
O 0.7439 1.8056 -0.2462
C 1.1293 -0.5289 -0.6427
N 1.2496 -1.7177 0.1980
C 0.1748 -0.8224 -1.7853
C 0.6389 -1.8074 -2.8852
C -0.0808 -0.9100 -3.9165
C -0.0248 0.2395 -2.8865
H -0.7627 2.5687 4.6712
H -1.7654 1.2877 5.3923
H -2.3867 2.2984 4.0625
H -1.5477 1.7973 1.6837
H 0.0691 2.1946 2.2035
H -0.1075 -0.6171 1.5767
H 2.0800 -0.1943 -1.0714
H 1.3411 -2.5416 -0.3815
H 2.0770 -1.6703 0.7781
H -0.7869 -1.1406 -1.3757
H 1.7221 -1.7570 -3.0099
H 0.3328 -2.8491 -2.8096
H 0.4041 -0.7558 -4.8771
H -1.1029 -1.2457 -4.0832
H 0.8749 0.8418 -3.0027
H -0.8802 0.9038 -2.7999

**CSc1scc2c1[C@@H](CN)C[C@@H]2NCNC/C=N\O, C12H20N4OS2**

Harmonic vibrations (cm^-1): 32, 37, 51, 57, 70, 78, 85, 102, 121, 128, 153, 165, 173, 192, 227, 237, 286, 292, 306, 324, 343, 388, 397, 409, 418, 454, 506, 531, 542, 571, 584, 661, 666, 720, 734, 736, 771, 791, 808, 828, 853, 862, 865, 877, 909, 930, 952, 972, 976, 981, 992, 999, 1008, 1024, 1083, 1100, 1103, 1124, 1144, 1152, 1175, 1183, 1199, 1218, 1261, 1289, 1301, 1324, 1325, 1334, 1346, 1350, 1351, 1355, 1363, 1390, 1416, 1421, 1425, 1471, 1471, 1477, 1489, 1493, 1499, 1505, 1523, 1526, 1599, 1658, 1716, 2987, 3007, 3013, 3030, 3034, 3046, 3049, 3058, 3081, 3091, 3124, 3142, 3147, 3175, 3231, 3496, 3528, 3552, 3582, 3836
Zero-point energy: 8.837 eV
Entropy at 298.15 K (vibrations below 60 cm^-1 counted as 60): 624.3 J/(mol K)
Rotational constants (GHz): 0.497, 0.199, 0.151

39
CSc1scc2c1[C@@H](CN)C[C@@H]2NCNC/C=N\O
C 3.6868 2.1430 2.9575
S 2.8261 2.9936 1.6130
C 1.3832 2.0157 1.4840
S -0.0073 2.3933 2.4509
C -0.9423 1.1317 1.7608
C -0.2130 0.4583 0.8238
C 1.1089 0.9511 0.6662
C 1.8476 0.1521 -0.3752
C 3.2873 -0.1822 -0.0228
N 3.8754 -1.0111 -1.0762
C 0.9494 -1.1000 -0.5083
C -0.4817 -0.6586 -0.1456
N -1.1585 -0.1065 -1.3232
C -1.7151 -1.0807 -2.2251
N -2.7056 -1.9805 -1.6253
C -3.9629 -1.3159 -1.2911
C -3.9493 -0.8869 0.1478
N -3.9424 0.2948 0.6269
O -3.9427 1.2734 -0.3870
H 4.6007 2.7033 3.1450
H 3.9366 1.1255 2.6667
H 3.0743 2.1382 3.8549
H -1.9618 0.9629 2.0700
H 1.8381 0.7112 -1.3171
H 3.8362 0.7465 0.1620
H 3.2944 -0.7613 0.9039
H 4.8178 -1.2783 -0.8260
H 3.9493 -0.4727 -1.9306
H 1.0091 -1.5532 -1.4949
H 1.2891 -1.8447 0.2157
H -1.0539 -1.4780 0.2974
H -1.8642 0.5647 -1.0467
H -2.1456 -0.5212 -3.0643
H -0.9132 -1.7107 -2.6112
H -2.8790 -2.7501 -2.2557
H -4.7768 -2.0325 -1.4058
H -4.1713 -0.4617 -1.9397
H -3.9147 -1.6604 0.9055
H -3.9088 2.0880 0.1201